Conformers, calculated (gas phase, atoms numbered as in the SMILES, hydrogens last, ±0.1 kcal/mol)

C[C@H](O[C@]1(C)[C@H](F)C[C@H]2CC[C@]21[C@H](O)OC(F)(F)F)C(F)F

conformer: shape | relative energy (kcal/mol)
- 1: C1-C2-O3-C4 130°; C2-O3-C4-C5 48°; C11-C12-C13-O14 69°; C12-C13-O14-H39 173°; C12-C13-O15-C16 -147° | 0.00
- 2: C1-C2-O3-C4 123°; C2-O3-C4-C5 50°; C11-C12-C13-O14 -157°; C12-C13-O14-H39 -44°; C12-C13-O15-C16 -178°; hydrogen bond O14-H···O3 1.83 Å | 0.04
- 3: C1-C2-O3-C4 119°; C2-O3-C4-C5 49°; C11-C12-C13-O14 67°; C12-C13-O14-H39 170°; C12-C13-O15-C16 -148° | 0.20
- 4: C1-C2-O3-C4 127°; C2-O3-C4-C5 48°; C11-C12-C13-O14 70°; C12-C13-O14-H39 -54°; C12-C13-O15-C16 -141° | 1.64

C[C@H](O[C@]1(C)[C@H](F)C[C@H]2CC[C@]21[C@@H](O)OC(F)(F)F)C(F)F

- 1: C1-C2-O3-C4 81°; C2-O3-C4-C5 13°; C11-C12-C13-O14 -57°; C12-C13-O14-H39 -171°; C12-C13-O15-C16 151° | 0.00
- 2: C1-C2-O3-C4 128°; C2-O3-C4-C5 51°; C11-C12-C13-O14 -162°; C12-C13-O14-H39 -39°; C12-C13-O15-C16 141°; hydrogen bond O14-H···O3 1.81 Å | 0.42
- 3: C1-C2-O3-C4 118°; C2-O3-C4-C5 49°; C11-C12-C13-O14 94°; C12-C13-O14-H39 61°; C12-C13-O15-C16 177°; hydrogen bond O14-H···O3 2.26 Å | 1.21
- 4: C1-C2-O3-C4 177°; C2-O3-C4-C5 81°; C11-C12-C13-O14 -52°; C12-C13-O14-H39 -171°; C12-C13-O15-C16 151° | 1.55
- 5: C1-C2-O3-C4 86°; C2-O3-C4-C5 13°; C11-C12-C13-O14 -50°; C12-C13-O14-H39 58°; C12-C13-O15-C16 -179° | 1.66

Cc1ccc([C@H](Br)CB(O)O)cc1

- 1: C4-C5-C6-Br7 -110°; C5-C6-C8-B9 -61°; C6-C8-B9-O10 -153°; C8-B9-O10-H22 -177°; C8-B9-O11-H23 2° | 0.00
- 2: C4-C5-C6-Br7 71°; C5-C6-C8-B9 -175°; C6-C8-B9-O10 -133°; C8-B9-O10-H22 5°; C8-B9-O11-H23 -179° | 1.09
- 3: C4-C5-C6-Br7 70°; C5-C6-C8-B9 -63°; C6-C8-B9-O10 -154°; C8-B9-O10-H22 3°; C8-B9-O11-H23 3° | 2.32
- 4: C4-C5-C6-Br7 -114°; C5-C6-C8-B9 -169°; C6-C8-B9-O10 153°; C8-B9-O10-H22 -2°; C8-B9-O11-H23 -7° | 2.78
- 5: C4-C5-C6-Br7 -115°; C5-C6-C8-B9 -64°; C6-C8-B9-O10 -35°; C8-B9-O10-H22 -179°; C8-B9-O11-H23 178° | 3.54

CC(=O)[C@]12CCN([Si](C)(C)C)[C@]1([Si](C)(C)C)C[C@@H](S(N)(=O)=O)S2

- 1: C1-C2-C4-C5 -51°; C6-N7-Si8-C9 41°; N7-C12-Si13-C14 20°; C17-C18-S19-N20 -66°; C18-S19-N20-H52 123° | 0.00
- 2: C1-C2-C4-C5 -53°; C6-N7-Si8-C9 179°; N7-C12-Si13-C14 142°; C17-C18-S19-N20 174°; C18-S19-N20-H52 114° | 0.05
- 3: C1-C2-C4-C5 -52°; C6-N7-Si8-C9 173°; N7-C12-Si13-C14 21°; C17-C18-S19-N20 -68°; C18-S19-N20-H52 -109° | 0.25
- 4: C1-C2-C4-C5 -50°; C6-N7-Si8-C9 -81°; N7-C12-Si13-C14 19°; C17-C18-S19-N20 174°; C18-S19-N20-H52 -71° | 0.33
- 5: C1-C2-C4-C5 -53°; C6-N7-Si8-C9 60°; N7-C12-Si13-C14 143°; C17-C18-S19-N20 171°; C18-S19-N20-H52 -70° | 0.67

CC(=O)[C@]12CCN([Si](C)(C)C)[C@@]1([Si](C)(C)C)C[C@H](S(N)(=O)=O)S2

- 1: C1-C2-C4-C5 -155°; C6-N7-Si8-C9 -72°; N7-C12-Si13-C14 65°; C17-C18-S19-N20 -172°; C18-S19-N20-H52 -123° | 0.00
- 2: C1-C2-C4-C5 -2°; C6-N7-Si8-C9 44°; N7-C12-Si13-C14 -47°; C17-C18-S19-N20 -68°; C18-S19-N20-H52 61° | 0.51
- 3: C1-C2-C4-C5 -50°; C6-N7-Si8-C9 -173°; N7-C12-Si13-C14 144°; C17-C18-S19-N20 -173°; C18-S19-N20-H52 -123° | 1.39

C#CCNC(=O)[C@H](C)C=C

- 1: C2-C3-N4-C5 -154°; C3-N4-C5-O6 -2°; N4-C5-C7-C8 158°; C5-C7-C9-C10 -111° | 0.00
- 2: C2-C3-N4-C5 180°; C3-N4-C5-O6 1°; N4-C5-C7-C8 98°; C5-C7-C9-C10 117° | 0.37
- 3: C2-C3-N4-C5 -143°; C3-N4-C5-O6 1°; N4-C5-C7-C8 -129°; C5-C7-C9-C10 -123° | 0.62
- 4: C2-C3-N4-C5 174°; C3-N4-C5-O6 7°; N4-C5-C7-C8 -151°; C5-C7-C9-C10 10° | 1.29
- 5: C2-C3-N4-C5 166°; C3-N4-C5-O6 3°; N4-C5-C7-C8 -151°; C5-C7-C9-C10 118° | 1.66